# Conformers, computed (gas phase, atoms numbered as in the SMILES, hydrogens last, ±0.1 kcal/mol)

## CSc1ccc2c(C(F)(F)F)c[nH]c2c1

conformer: shape | ΔE (kcal/mol)
1: C1-S2-C3-C4 -59°; C6-C7-C8-F9 179° | 0.00
2: C1-S2-C3-C4 -67°; C6-C7-C8-F9 178° | 0.00

## CSc1ccc2c(Cl)c[nH]c2c1

conformer: shape; ΔE (kcal/mol)
1: C1-S2-C3-C4 69°; 0.00
2: C1-S2-C3-C4 -59°; 0.03

## CSc1ccc2c(N(C)C)c[nH]c2c1

conformer: shape | ΔE (kcal/mol)
1: C1-S2-C3-C4 179°; C6-C7-N8-C9 64° | 0.00
2: C1-S2-C3-C4 -64°; C6-C7-N8-C9 -64° | 0.35
3: C1-S2-C3-C4 -71°; C6-C7-N8-C9 -63° | 2.35

## Cc1c[nH]c2cc(C(=O)O)ccc12

1: C6-C7-C8-O9 1°; C7-C8-O10-H20 -180° | 0.00
2: C6-C7-C8-O9 -17°; C7-C8-O10-H20 -7° | 5.49
3: C6-C7-C8-O9 -156°; C7-C8-O10-H20 10° | 6.44

## Cc1c[nH]c2cc(C(N)=O)ccc12

1: C6-C7-C8-N9 163°; C7-C8-N9-H20 -171° | 0.00
2: C6-C7-C8-N9 -21°; C7-C8-N9-H20 -171° | 0.85

## Cc1c[nH]c2cc(CO)ccc12

1: C6-C7-C8-O9 -81°; C7-C8-O9-H21 -46° | 0.00
2: C6-C7-C8-O9 2°; C7-C8-O9-H21 -180° | 0.67